**Geometry, computed (isolated molecules, Å, at the energy minimum)**

**O=C(F)/C=C/[C@@H](O)[C@H]1CO1, C6H7FO3**

17
O=C(F)/C=C/[C@@H](O)[C@H]1CO1
H 1.3482 2.8776 -0.0343
H 0.8645 0.5325 1.9520
H 1.8791 -0.1574 -0.3579
O -1.6016 -3.4363 0.3557
O 0.4827 0.8736 -1.3843
C 0.8377 0.1530 -0.2335
C 1.0435 2.4614 0.9160
C 0.0050 -1.0790 -0.0320
H -0.2735 1.4189 -1.1337
H -1.2201 -0.9136 -1.7477
C -0.9701 -1.4644 -0.8548
C -1.7294 -2.6867 -0.5535
H 0.2200 -1.6839 0.8426
F -2.6765 -2.9059 -1.4899
O -0.3148 1.9828 0.9511
H 1.3529 2.9915 1.8056
C 0.7524 1.0360 0.9985

Rotational constants (GHz): 3.373, 0.569, 0.543

**O=C(F)/C=C\[C@@H](O)[C@@H]1CO1, C6H7FO3**

17
O=C(F)/C=C\[C@@H](O)[C@@H]1CO1
H -0.6492 1.4946 -0.4933
H -0.9440 -0.1762 1.2819
C 0.1757 1.2328 0.1564
H 1.2602 -1.6318 -0.1456
O 1.0505 -0.2608 1.8316
C -0.6432 -1.7363 -0.9911
H -0.3792 -2.5456 -1.6538
C 1.4797 1.8550 -0.0432
C 0.0543 -0.1163 0.8424
H 1.0867 0.5835 2.2959
C -2.0308 -1.2662 -1.0540
C 0.2567 -1.2239 -0.1434
H 2.3680 1.3308 0.2824
H 1.6035 2.5840 -0.8317
O -2.5211 -0.3107 -0.5470
F -2.7812 -2.0900 -1.8134
O 0.6135 2.2772 1.0259

Rotational constants (GHz): 2.831, 0.714, 0.651